Bond strengths (computed, isolated molecules, 298.15 K, machine-learned potential, ±2 kJ/mol)

**CCc1nc(C=O)co1**

bond	radicals formed	bond dissociation enthalpy (kJ/mol)
C-C	methyl radical ([CH3]) + [CH2]c1nc(C=O)co1	329.9
C-C	ethyl radical ([CH2]C) + O=Cc1co[c]n1	474.4
C-C	CCc1n[c]co1 + formyl radical ([CH]=O)	436.7
C-H	[CH2]Cc1nc(C=O)co1 + hydrogen atom ([H])	429.3
C-H	C[CH]c1nc(C=O)co1 + hydrogen atom ([H])	365.4
C-H	CCc1nc([C]=O)co1 + hydrogen atom ([H])	384.3
C-H	CCc1nc(C=O)[c]o1 + hydrogen atom ([H])	510.3

**CCc1nc(CN)co1**

bond	radicals formed	bond dissociation enthalpy (kJ/mol)
C-C	methyl radical ([CH3]) + [CH2]c1nc(CN)co1	326.6
C-C	ethyl radical ([CH2]C) + NCc1co[c]n1	468.4
C-C	CCc1n[c]co1 + [CH2]N	432.2
C-N	[CH2]c1coc(CC)n1 + amino radical ([NH2])	311.7
C-H	[CH2]Cc1nc(CN)co1 + hydrogen atom ([H])	429.5
C-H	C[CH]c1nc(CN)co1 + hydrogen atom ([H])	363.3
C-H	CCc1nc([CH]N)co1 + hydrogen atom ([H])	340.6
N-H	CCc1nc(C[NH])co1 + hydrogen atom ([H])	421.0
C-H	CCc1nc(CN)[c]o1 + hydrogen atom ([H])	506.6

**CCc1nc(CO)co1**

bond	radicals formed	bond dissociation enthalpy (kJ/mol)
C-C	methyl radical ([CH3]) + [CH2]c1nc(CO)co1	327.1
C-C	ethyl radical ([CH2]C) + OCc1co[c]n1	470.4
C-C	CCc1n[c]co1 + [CH2]O	447.9
C-O	[CH2]c1coc(CC)n1 + hydroxyl radical ([OH])	345.4
C-H	[CH2]Cc1nc(CO)co1 + hydrogen atom ([H])	428.9
C-H	C[CH]c1nc(CO)co1 + hydrogen atom ([H])	363.7
C-H	CCc1nc([CH]O)co1 + hydrogen atom ([H])	345.7
O-H	CCc1nc(C[O])co1 + hydrogen atom ([H])	443.1
C-H	CCc1nc(CO)[c]o1 + hydrogen atom ([H])	507.2

**CCc1nc(Cc2ccccc2)co1**

bond	radicals formed	bond dissociation enthalpy (kJ/mol)
C-C	methyl radical ([CH3]) + [CH2]c1nc(Cc2ccccc2)co1	325.3
C-C	ethyl radical ([CH2]C) + [c]1nc(Cc2ccccc2)co1	467.6
C-C	CCc1n[c]co1 + benzyl radical ([CH2]c1ccccc1)	413.0
C-C	[CH2]c1coc(CC)n1 + phenyl radical ([c]1ccccc1)	384.3
C-H	[CH2]Cc1nc(Cc2ccccc2)co1 + hydrogen atom ([H])	429.4
C-H	C[CH]c1nc(Cc2ccccc2)co1 + hydrogen atom ([H])	365.6
C-H	CCc1nc([CH]c2ccccc2)co1 + hydrogen atom ([H])	341.1
C-H	CCc1nc(Cc2[c]cccc2)co1 + hydrogen atom ([H])	471.9
C-H	CCc1nc(Cc2c[c]ccc2)co1 + hydrogen atom ([H])	471.0
C-H	CCc1nc(Cc2cc[c]cc2)co1 + hydrogen atom ([H])	472.3
C-H	CCc1nc(Cc2ccccc2)[c]o1 + hydrogen atom ([H])	508.8

**CCc1nc(Cl)co1**

bond	radicals formed	bond dissociation enthalpy (kJ/mol)
C-C	methyl radical ([CH3]) + [CH2]c1nc(Cl)co1	325.5
C-C	ethyl radical ([CH2]C) + Clc1co[c]n1	474.0
C-Cl	CCc1n[c]co1 + chlorine atom ([Cl])	418.5
C-H	[CH2]Cc1nc(Cl)co1 + hydrogen atom ([H])	429.0
C-H	C[CH]c1nc(Cl)co1 + hydrogen atom ([H])	361.5
C-H	CCc1nc(Cl)[c]o1 + hydrogen atom ([H])	513.8

**CCc1nc(F)co1**

bond	radicals formed	bond dissociation enthalpy (kJ/mol)
C-C	methyl radical ([CH3]) + [CH2]c1nc(F)co1	322.3
C-C	ethyl radical ([CH2]C) + Fc1co[c]n1	474.1
C-F	CCc1n[c]co1 + fluorine atom ([F])	540.2
C-H	[CH2]Cc1nc(F)co1 + hydrogen atom ([H])	429.0
C-H	C[CH]c1nc(F)co1 + hydrogen atom ([H])	360.4
C-H	CCc1nc(F)[c]o1 + hydrogen atom ([H])	515.8

**CCc1nc(N)co1**

bond	radicals formed	bond dissociation enthalpy (kJ/mol)
C-C	methyl radical ([CH3]) + [CH2]c1nc(N)co1	317.5
C-C	ethyl radical ([CH2]C) + Nc1co[c]n1	468.8
C-N	CCc1n[c]co1 + amino radical ([NH2])	458.1
C-H	[CH2]Cc1nc(N)co1 + hydrogen atom ([H])	429.4
C-H	C[CH]c1nc(N)co1 + hydrogen atom ([H])	356.2
N-H	CCc1nc([NH])co1 + hydrogen atom ([H])	362.1
C-H	CCc1nc(N)[c]o1 + hydrogen atom ([H])	484.9

**CCc1nc(OC(C)=O)co1**

bond	radicals formed	bond dissociation enthalpy (kJ/mol)
C-C	methyl radical ([CH3]) + [CH2]c1nc(OC(C)=O)co1	325.3
C-C	ethyl radical ([CH2]C) + CC(=O)Oc1co[c]n1	473.4
C-O	CCc1n[c]co1 + CC([O])=O	444.6
C-O	CCc1nc([O])co1 + acetyl radical (C[C]=O)	293.5
C-C	CCc1nc(O[C]=O)co1 + methyl radical ([CH3])	401.3
C-H	[CH2]Cc1nc(OC(C)=O)co1 + hydrogen atom ([H])	427.0
C-H	C[CH]c1nc(OC(C)=O)co1 + hydrogen atom ([H])	362.0
C-H	[CH2]C(=O)Oc1coc(CC)n1 + hydrogen atom ([H])	410.2
C-H	CCc1nc(OC(C)=O)[c]o1 + hydrogen atom ([H])	513.4